**Reaction enthalpies from bond strengths, calculated (gas phase, 298.15 K, bond dissociation enthalpies in kJ/mol, ±2 kJ/mol)**

CSCNC(=O)OCc1ccccc1 + hydrogen ([H][H]) -> CSCN + O=COCc1ccccc1: ΔH 30 kJ/mol
  broken: N-C in CSCNC(=O)OCc1ccccc1 429, H-H in hydrogen ([H][H]) 435
  formed: N-H in CSCN 421, C-H in O=COCc1ccccc1 413

Cc1ccc(C2CC2)nn1 + chlorine (ClCl) -> Cc1ccc(C2CC2Cl)nn1 + hydrogen chloride (Cl): ΔH -118 kJ/mol
  broken: C-H in Cc1ccc(C2CC2)nn1 459, Cl-Cl in chlorine (ClCl) 242
  formed: C-Cl in Cc1ccc(C2CC2Cl)nn1 388, H-Cl in hydrogen chloride (Cl) 431